Acidities (calculated, isolated molecules, 298.15 K, from a machine-learned potential, ±0.5 kcal/mol):

Sc1cncnc1:

| ion formed | atom | deprotonation enthalpy (kcal/mol) |
| --- | --- | --- |
| [S-]c1cncnc1 | S | 328.3 |

COC(=O)C(C)(N)O:

| ion formed | atom | deprotonation enthalpy (kcal/mol) |
| --- | --- | --- |
| COC(=O)C(C)(N)[O-] | O | 362.9 |
| COC(=O)C(C)([NH-])O | N | 376.5 |

COC(=O)C1CCCN1:

| ion formed | atom | deprotonation enthalpy (kcal/mol) |
| --- | --- | --- |
| COC(=O)[C-]1CCCN1 | C | 374.5 |
| COC(=O)C1CCC[N-]1 | N | 383.2 |